Relaxed molecules: computed positions (Å); atoms in the order of the SMILES, hydrogens last

Positions:
C1 2.390 -1.354 0.186
C2 1.775 -0.323 0.061
C3 1.013 0.917 -0.067
C4 -0.382 0.855 0.578
C5 -1.361 -0.008 -0.183
N6 -2.347 0.425 -0.872
N7 -1.158 -1.362 -0.064
H8 2.944 -2.253 0.290
H9 0.917 1.175 -1.123
H10 1.581 1.718 0.407
H11 -0.784 1.866 0.618
H12 -0.289 0.489 1.601
H13 -2.404 1.436 -0.808
H14 -0.215 -1.669 0.103
H15 -1.680 -1.912 -0.724

Bonds of each atom but hydrogen, with their lengths:
C1: C2 1.207, H8 1.061
C2: C1 1.207, C3 1.461
C3: C2 1.461, C4 1.538, H9 1.091, H10 1.090
C4: C3 1.538, C5 1.511, H11 1.089, H12 1.090
C5: C4 1.511, N6 1.278, N7 1.374
N6: C5 1.278, H13 1.015
N7: C5 1.374, H14 1.006, H15 1.005

Double bond: C5=N6
Triple bond: C1#C2

SMILES: C#CCCC(=N)N

Positions:
C1 1.603 -1.795 3.271
C2 1.995 -1.088 2.377
C3 2.463 -0.245 1.270
O4 3.707 0.335 1.538
C5 2.541 -1.084 -0.016
O6 3.601 -1.150 -0.596
C7 1.285 -1.764 -0.504
C8 0.176 -0.765 -0.734
C9 0.208 0.072 -1.855
C10 -0.773 1.022 -2.061
C11 -1.815 1.162 -1.140
O12 -2.730 2.124 -1.427
C13 -3.799 2.285 -0.515
C14 -1.864 0.338 -0.021
C15 -0.864 -0.616 0.172
H16 1.272 -2.405 4.074
H17 1.718 0.539 1.097
H18 4.304 -0.017 0.862
H19 0.980 -2.488 0.252
H20 1.539 -2.296 -1.418
H21 1.013 -0.028 -2.572
H22 -0.756 1.669 -2.926
H23 -4.396 1.374 -0.444
H24 -3.434 2.558 0.476
H25 -4.409 3.089 -0.910
H26 -2.658 0.424 0.703
H27 -0.902 -1.248 1.050

Bonds of each atom but hydrogen, with their lengths:
C1: C2 1.205, H16 1.061
C2: C1 1.205, C3 1.468
C3: C2 1.468, O4 1.398, C5 1.537, H17 1.095
O4: C3 1.398, H18 0.968
C5: C3 1.537, O6 1.210, C7 1.509
O6: C5 1.210
C7: C5 1.509, C8 1.510, H19 1.090, H20 1.088
C8: C7 1.510, C9 1.399, C15 1.387
C9: C8 1.399, C10 1.381, H21 1.083
C10: C9 1.381, C11 1.398, H22 1.080
C11: C10 1.398, O12 1.358, C14 1.391
O12: C11 1.358, C13 1.414
C13: O12 1.414, H23 1.091, H24 1.091, H25 1.084
C14: C11 1.391, C15 1.395, H26 1.078
C15: C8 1.387, C14 1.395, H27 1.082

Double bond: C5=O6
Triple bond: C1#C2
Aromatic bonds: C8:C9, C8:C15, C9:C10, C10:C11, C11:C14, C14:C15

SMILES: C#C[C@@H](O)C(=O)Cc1ccc(OC)cc1

Positions:
C1 -0.625 -1.203 -3.013
S2 -1.145 -1.845 -1.456
O3 -1.959 -0.854 -0.815
O4 -1.638 -3.179 -1.637
C5 0.391 -1.990 -0.549
O6 1.017 -0.740 -0.506
C7 1.533 -0.403 0.770
O8 0.549 -0.360 1.752
C9 -0.369 0.724 1.607
C10 0.253 2.036 1.965
C11 -0.258 3.275 1.382
O12 0.968 2.709 0.917
H13 -1.535 -1.035 -3.585
H14 -0.097 -0.270 -2.842
H15 0.006 -1.937 -3.505
H16 0.087 -2.350 0.436
H17 1.002 -2.738 -1.059
H18 2.018 0.558 0.620
H19 2.244 -1.161 1.101
H20 -0.768 0.755 0.593
H21 -1.183 0.502 2.293
H22 0.747 2.084 2.929
H23 -0.156 4.201 1.929
H24 -1.078 3.222 0.675

Bonds of each atom but hydrogen, with their lengths:
C1: S2 1.763, H13 1.088, H14 1.086, H15 1.086
S2: C1 1.763, O3 1.434, O4 1.434, C5 1.790
O3: S2 1.434
O4: S2 1.434
C5: S2 1.790, O6 1.399, H16 1.092, H17 1.092
O6: C5 1.399, C7 1.417
C7: O6 1.417, O8 1.391, H18 1.087, H19 1.091
O8: C7 1.391, C9 1.428
C9: O8 1.428, C10 1.495, H20 1.090, H21 1.087
C10: C9 1.495, C11 1.462, O12 1.436, H22 1.084
C11: C10 1.462, O12 1.428, H23 1.080, H24 1.084
O12: C10 1.436, C11 1.428

Double bonds: S2=O3, S2=O4

SMILES: CS(=O)(=O)COCOC[C@@H]1CO1